Calculated geometry of C[C@@H](F)CCC(N)=O, C5H10FNO (gas phase, Å, at the energy minimum)

Rotational constants (GHz): 3.791, 1.111, 1.019

18
C[C@@H](F)CCC(N)=O C5H10FNO
C -0.417 -1.313 -1.296
N -1.281 -2.349 -1.459
C -1.048 -0.027 -0.798
O 0.767 -1.412 -1.556
H -0.476 1.907 -0.056
C -0.018 0.932 -0.226
H -0.929 -3.214 -1.825
H 1.163 2.389 1.774
H -1.815 -0.252 -0.056
H -1.554 0.431 -1.651
H -2.250 -2.271 -1.221
C 1.593 1.396 1.655
F -0.478 0.320 2.006
C 0.571 0.449 1.080
H 0.992 -0.549 0.958
H 0.794 1.057 -0.942
H 2.450 1.463 0.986
H 1.936 1.043 2.625